Bonds broken and formed (calculated, isolated molecules, 298.15 K, bond dissociation enthalpies in kJ/mol, from a machine-learned potential, ±2 kJ/mol)

CC(=O)C(C)(C)CS + water (O) -> OCS + CC(=O)C(C)C
Broken: C-C in CC(=O)C(C)(C)CS 302.2, O-H in water (O) 496.4
Formed: C-O in OCS 372.7, C-H in CC(=O)C(C)C 367.9
ΔH = 798.6 - 740.6 = 58.0 kJ/mol

COC(=O)N1CCC(N(C)C)C1 + hydrogen sulfide (S) -> COC(=O)S + CN(C)C1CCNC1
Broken: C-N in COC(=O)N1CCC(N(C)C)C1 403.5, S-H in hydrogen sulfide (S) 380.5
Formed: C-S in COC(=O)S 331.8, N-H in CN(C)C1CCNC1 383.1
ΔH = 784.0 - 714.9 = 69.1 kJ/mol

Sc1cccc(C2CC2)c1 + hydrogen chloride (Cl) -> Sc1cc(Cl)cc(C2CC2)c1 + hydrogen ([H][H])
Broken: C-H in Sc1cccc(C2CC2)c1 470.3, Cl-H in hydrogen chloride (Cl) 431.1
Formed: C-Cl in Sc1cc(Cl)cc(C2CC2)c1 404.6, H-H in hydrogen ([H][H]) 435.4
ΔH = 901.4 - 840.0 = 61.4 kJ/mol